# Calculated conformers of C=C[C@@H](OC/C=C/O)C(C)=O (isolated molecules, atoms numbered as in the SMILES, hydrogens last, from a machine-learned potential, ±0.1 kcal/mol)

conformer: shape | ΔE (kcal/mol)
1: C1-C2-C3-O4 119°; C2-C3-O4-C5 -71°; C3-O4-C5-C6 -69°; O4-C5-C6-C7 117°; C6-C7-O8-H20 -1° | 0.00
2: C1-C2-C3-O4 -1°; C2-C3-O4-C5 -159°; C3-O4-C5-C6 81°; O4-C5-C6-C7 9°; C6-C7-O8-H20 -1° | 0.84
3: C1-C2-C3-O4 -11°; C2-C3-O4-C5 -82°; C3-O4-C5-C6 178°; O4-C5-C6-C7 -117°; C6-C7-O8-H20 -179° | 0.94
4: C1-C2-C3-O4 -11°; C2-C3-O4-C5 -82°; C3-O4-C5-C6 173°; O4-C5-C6-C7 112°; C6-C7-O8-H20 179° | 1.07